# Bond strengths (calculated, gas phase, 298.15 K, some bonds left out, ±2 kJ/mol)

## C=CCC1=CC1C(=C)C

bond,radicals formed,bond dissociation enthalpy (kJ/mol)
C-C,vinyl radical ([CH]=C) + [CH2]C1=CC1C(=C)C,358.7
C-C,allyl radical ([CH2]C=C) + C=C(C)C1[C]=C1,345.0
C-C,C=CCC1=C[CH]1 + C=[C]C,417.5
C-C,C=[C]C1C=C1CC=C + methyl radical ([CH3]),413.8
C-H,[CH]=CCC1=CC1C(=C)C + hydrogen atom ([H]),465.5
C-H,C=[C]CC1=CC1C(=C)C + hydrogen atom ([H]),455.8
C-H,C=C[CH]C1=CC1C(=C)C + hydrogen atom ([H]),314.9
C-H,C=CCC1=[C]C1C(=C)C + hydrogen atom ([H]),442.8
C-H,C=CCC1=C[C]1C(=C)C + hydrogen atom ([H]),376.5
C-H,[CH]=C(C)C1C=C1CC=C + hydrogen atom ([H]),470.7
C-H,[CH2]C(=C)C1C=C1CC=C + hydrogen atom ([H]),366.3

## CC(CCc1ccccc1)CC1CC1

bond,radicals formed,bond dissociation enthalpy (kJ/mol)
C-C,methyl radical ([CH3]) + [CH](CCc1ccccc1)CC1CC1,366.3
C-C,C[CH]CC1CC1 + [CH2]Cc1ccccc1,369.8
C-C,[CH2]C(C)CC1CC1 + benzyl radical ([CH2]c1ccccc1),325.1
C-C,[CH2]CC(C)CC1CC1 + phenyl radical ([c]1ccccc1),430.0
C-C,C[CH]CCc1ccccc1 + [CH2]C1CC1,356.2
C-C,[CH2]C(C)CCc1ccccc1 + [CH]1CC1,411.7
C-H,[CH2]C(CCc1ccccc1)CC1CC1 + hydrogen atom ([H]),425.1
C-H,C[C](CCc1ccccc1)CC1CC1 + hydrogen atom ([H]),409.0
C-H,CC([CH]Cc1ccccc1)CC1CC1 + hydrogen atom ([H]),412.7
C-H,CC(C[CH]c1ccccc1)CC1CC1 + hydrogen atom ([H]),367.6
C-H,CC(CCc1[c]cccc1)CC1CC1 + hydrogen atom ([H]),469.5
C-H,CC(CCc1c[c]ccc1)CC1CC1 + hydrogen atom ([H]),470.4
C-H,CC(CCc1cc[c]cc1)CC1CC1 + hydrogen atom ([H]),472.3
C-H,CC([CH]C1CC1)CCc1ccccc1 + hydrogen atom ([H]),411.1
C-H,CC(CCc1ccccc1)C[C]1CC1 + hydrogen atom ([H]),442.1
C-H,CC(CCc1ccccc1)CC1[CH]C1 + hydrogen atom ([H]),456.3

## COC1CCN(Cl)C1

bond,radicals formed,bond dissociation enthalpy (kJ/mol)
C-O,methyl radical ([CH3]) + [O]C1CCN(Cl)C1,348.9
C-O,methoxy radical (C[O]) + ClN1C[CH]CC1,354.1
Cl-N,COC1CC[N]C1 + chlorine atom ([Cl]),234.9
C-H,[CH2]OC1CCN(Cl)C1 + hydrogen atom ([H]),401.8
C-H,CO[C]1CCN(Cl)C1 + hydrogen atom ([H]),400.4
C-H,COC1[CH]CN(Cl)C1 + hydrogen atom ([H]),416.5

## CC(C)COC(=O)c1cccc(C(=O)O)c1

bond,radicals formed,bond dissociation enthalpy (kJ/mol)
C-C,methyl radical ([CH3]) + C[CH]COC(=O)c1cccc(C(=O)O)c1,373.3
C-C,isopropyl radical (C[CH]C) + [CH2]OC(=O)c1cccc(C(=O)O)c1,370.4
C-O,[CH2]C(C)C + [O]C(=O)c1cccc(C(=O)O)c1,380.7
C-O,CC(C)C[O] + O=[C]c1cccc(C(=O)O)c1,422.4
C-C,CC(C)CO[C]=O + O=C(O)c1c[c]ccc1,449.5
C-C,CC(C)COC(=O)c1c[c]ccc1 + O=[C]O,446.5
C-O,CC(C)COC(=O)c1cccc([C]=O)c1 + hydroxyl radical ([OH]),459.1
C-H,[CH2]C(C)COC(=O)c1cccc(C(=O)O)c1 + hydrogen atom ([H]),426.2
C-H,C[C](C)COC(=O)c1cccc(C(=O)O)c1 + hydrogen atom ([H]),406.6
C-H,CC(C)[CH]OC(=O)c1cccc(C(=O)O)c1 + hydrogen atom ([H]),410.8
C-H,CC(C)COC(=O)c1[c]ccc(C(=O)O)c1 + hydrogen atom ([H]),476.6
C-H,CC(C)COC(=O)c1c[c]cc(C(=O)O)c1 + hydrogen atom ([H]),473.8
C-H,CC(C)COC(=O)c1cc[c]c(C(=O)O)c1 + hydrogen atom ([H]),476.6
O-H,CC(C)COC(=O)c1cccc(C([O])=O)c1 + hydrogen atom ([H]),458.6
C-H,CC(C)COC(=O)c1[c]c(C(=O)O)ccc1 + hydrogen atom ([H]),480.5

## O=CC1CCN(C=O)C(=O)C1

bond,radicals formed,bond dissociation enthalpy (kJ/mol)
C-C,formyl radical ([CH]=O) + O=CN1CC[CH]CC1=O,336.1
C-N,O=CC1CC[N]C(=O)C1 + formyl radical ([CH]=O),416.0
C-H,O=[C]C1CCN(C=O)C(=O)C1 + hydrogen atom ([H]),376.2
C-H,O=C[C]1CCN(C=O)C(=O)C1 + hydrogen atom ([H]),366.9
C-H,O=CC1[CH]CN(C=O)C(=O)C1 + hydrogen atom ([H]),415.0
C-H,O=CC1C[CH]N(C=O)C(=O)C1 + hydrogen atom ([H]),390.4
C-H,O=[C]N1CCC(C=O)CC1=O + hydrogen atom ([H]),407.5
C-H,O=CC1[CH]C(=O)N(C=O)CC1 + hydrogen atom ([H]),388.8

## CC(=O)CC(=O)c1cccc(CO)c1

bond,radicals formed,bond dissociation enthalpy (kJ/mol)
C-C,methyl radical ([CH3]) + O=[C]CC(=O)c1cccc(CO)c1,359.2
C-C,acetyl radical (C[C]=O) + [CH2]C(=O)c1cccc(CO)c1,324.7
C-C,[CH2]C(C)=O + O=[C]c1cccc(CO)c1,327.1
C-C,CC(=O)C[C]=O + OCc1c[c]ccc1,414.8
C-C,CC(=O)CC(=O)c1c[c]ccc1 + [CH2]O,415.9
C-O,[CH2]c1cccc(C(=O)CC(C)=O)c1 + hydroxyl radical ([OH]),341.2
C-H,[CH2]C(=O)CC(=O)c1cccc(CO)c1 + hydrogen atom ([H]),402.0
C-H,CC(=O)[CH]C(=O)c1cccc(CO)c1 + hydrogen atom ([H]),386.7
C-H,CC(=O)CC(=O)c1[c]ccc(CO)c1 + hydrogen atom ([H]),473.1
C-H,CC(=O)CC(=O)c1c[c]cc(CO)c1 + hydrogen atom ([H]),471.6
C-H,CC(=O)CC(=O)c1cc[c]c(CO)c1 + hydrogen atom ([H]),471.0
C-H,CC(=O)CC(=O)c1cccc([CH]O)c1 + hydrogen atom ([H]),345.5
O-H,CC(=O)CC(=O)c1cccc(C[O])c1 + hydrogen atom ([H]),439.5
C-H,CC(=O)CC(=O)c1[c]c(CO)ccc1 + hydrogen atom ([H]),467.7